## Electron affinities of radicals, computed (gas phase, 298.15 K, ±2 kJ/mol)

radical                            anion                               electron affinity (kJ/mol)
[CH2]C(=O)OCNc1cccc(C#N)c1         [CH2-]C(=O)OCNc1cccc(C#N)c1         224
CC(=O)OC[N]c1cccc(C#N)c1           CC(=O)OC[N-]c1cccc(C#N)c1           257
CCCN(C)C(=O)[CH]Cc1ccccc1          CCCN(C)C(=O)[CH-]Cc1ccccc1          165
[CH2]C(=O)CC=CCC(F)(F)F            [CH2-]C(=O)CC=CCC(F)(F)F            214
CC(=O)[CH]C=CCC(F)(F)F             CC(=O)[CH-]C=CCC(F)(F)F             203
CC(C)(C)C[N]S(=O)(=O)c1cccc(Br)c1  CC(C)(C)C[N-]S(=O)(=O)c1cccc(Br)c1  322